## Enthalpies of isomers, calculated (gas phase, 298.15 K)

### C6H13BrN2O (±0.02 eV)

| isomer | ΔH relative to the lowest isomer listed (eV) |
| --- | --- |
| CC(=O)NCC[C@@H](Br)CN | 0.000 |
| CC(=O)N[C@@H](Br)CCCN | 0.027 |
| CN(C)CC[C@@H](Br)C(N)=O | 0.419 |

### C4H9N3O2 (±0.008 eV)

| isomer | ΔH relative to the lowest isomer listed (eV) |
| --- | --- |
| CC(=O)N/C(CN)=N\O | 0.000 |
| CC(=O)N/C(CN)=N/O | 0.187 |

### C5H8O2 (±0.007 eV)

| isomer | ΔH relative to the lowest isomer listed (eV) |
| --- | --- |
| CO/C=C/[C@@H]1CO1 | 0.000 |
| CO/C=C\[C@@H]1CO1 | 0.038 |

### C7H13NO2 (±0.009 eV)

| isomer | ΔH relative to the lowest isomer listed (eV) |
| --- | --- |
| CC(=O)NC/C=C/CCO | 0.000 |
| CC(=O)NC/C=C\CCO | 0.018 |

### C11H14BrN3O2S2 (±0.013 eV)

| isomer | ΔH relative to the lowest isomer listed (eV) |
| --- | --- |
| O=S(=O)(Nc1cnncc1Br)[C@@H]1C[C@H]2CCCS[C@H]21 | 0.000 |
| O=S(=O)(Nc1cnncc1Br)[C@@H]1C[C@@H]2CCCS[C@H]21 | 0.251 |
| O=S(=O)(Nc1cnncc1Br)[C@@H]1C[C@@H]2CCCS[C@@H]21 | 0.278 |
| O=S(=O)(Nc1cnncc1Br)[C@@H]1C[C@H]2CCCS[C@@H]21 | 0.344 |

### C6H12N2S (±0.008 eV)

| isomer | ΔH relative to the lowest isomer listed (eV) |
| --- | --- |
| C1N[C@@H]2CNC[C@H]2CS1 | 0.000 |
| C1N[C@@H]2CNC[C@@H]2CS1 | 0.020 |

### C6H12O3S2 (±0.009 eV)

| isomer | ΔH relative to the lowest isomer listed (eV) |
| --- | --- |
| CS(=O)(=O)[C@@H]1CCC[C@@H](S)O1 | 0.000 |
| CS(=O)(=O)[C@@H]1CCC[C@H](S)O1 | 0.033 |

### C7H16O2Si (±0.009 eV)

| isomer | ΔH relative to the lowest isomer listed (eV) |
| --- | --- |
| C[Si](C)(C)[C@@H]1OCC[C@@H]1O | 0.000 |
| C[Si](C)(C)[C@@H]1OCC[C@H]1O | 0.036 |